Electron affinities of radicals (computed, isolated molecules, 298.15 K, machine-learned potential, ±0.6 kcal/mol)

radical: anion, electron affinity (kcal/mol)
- COC(=O)[CH]Cc1ccccc1N: COC(=O)[CH-]Cc1ccccc1N, 46.9
- COC(=O)CCc1ccccc1[NH]: COC(=O)CCc1ccccc1[NH-], 41.8